Geometry and vibrations, calculated (isolated molecules, Å, at the energy minimum):

**CN(/C=C\S)Cc1ccncc1, C9H12N2S**

Frequencies (harmonic, cm-1): 24, 53, 74, 129, 145, 214, 223, 251, 306, 349, 376, 387, 414, 482, 499, 584, 666, 676, 713, 736, 742, 812, 835, 893, 897, 913, 969, 980, 1003, 1008, 1010, 1060, 1086, 1104, 1154, 1184, 1207, 1224, 1242, 1267, 1291, 1333, 1355, 1392, 1398, 1444, 1460, 1488, 1506, 1513, 1530, 1610, 1648, 1660, 2678, 2964, 2972, 3079, 3093, 3129, 3140, 3169, 3172, 3187, 3199, 3216
Zero-point energy: 122.2 kcal/mol
Entropy at 298.15 K (vibrations below 60 cm^-1 counted as 60): 452.2 J/(mol K)
Rotational constants (GHz): 1.427, 0.468, 0.412

24
C9H12N2S
C 0.197 0.107 -2.262
N 0.953 -0.047 -1.030
C 2.346 0.046 -1.232
C 3.258 -0.427 -0.373
S 2.918 -1.283 1.114
C 0.455 0.825 0.028
C -0.829 0.337 0.650
C -1.266 -0.978 0.535
C -2.436 -1.359 1.184
N -3.181 -0.538 1.925
C -2.754 0.725 2.027
C -1.605 1.203 1.414
H 0.328 1.104 -2.704
H -0.862 -0.042 -2.060
H 0.517 -0.642 -2.984
H 2.684 0.510 -2.154
H 4.309 -0.292 -0.579
H 1.632 -1.533 0.825
H 1.214 0.878 0.809
H 0.306 1.848 -0.346
H -0.709 -1.690 -0.058
H -2.791 -2.378 1.103
H -3.365 1.385 2.629
H -1.319 2.240 1.536

**CS(=O)(=O)[C@@H](O)c1cnc2c(n1)CCCCN2, C10H15N3O3S**

Frequencies (harmonic, cm-1): 33, 40, 60, 93, 114, 157, 177, 196, 210, 218, 242, 294, 315, 331, 348, 360, 398, 426, 460, 480, 515, 525, 543, 555, 584, 626, 651, 712, 751, 759, 784, 811, 827, 844, 897, 907, 938, 953, 971, 981, 999, 1023, 1088, 1111, 1128, 1145, 1168, 1178, 1186, 1215, 1239, 1264, 1270, 1293, 1315, 1317, 1333, 1346, 1372, 1375, 1385, 1393, 1407, 1451, 1457, 1457, 1466, 1475, 1484, 1487, 1494, 1507, 1524, 1602, 1630, 2992, 3020, 3034, 3035, 3066, 3076, 3081, 3088, 3098, 3108, 3170, 3188, 3197, 3561, 3637
Zero-point energy: 163.0 kcal/mol
Entropy at 298.15 K (vibrations below 60 cm^-1 counted as 60): 524.3 J/(mol K)
Rotational constants (GHz): 0.973, 0.238, 0.223

32
C10H15N3O3S
C 2.747 4.057 1.345
S 2.331 2.350 1.186
O 2.559 1.953 -0.172
O 2.938 1.618 2.264
C 0.533 2.348 1.493
O -0.081 3.275 0.663
C 0.046 0.946 1.243
C 0.248 -0.109 2.115
N -0.124 -1.348 1.795
C -0.710 -1.531 0.613
C -1.007 -0.445 -0.244
N -0.595 0.774 0.085
C -1.851 -0.578 -1.475
C -1.324 -1.534 -2.544
C -1.473 -3.000 -2.168
C -0.641 -3.417 -0.970
N -1.077 -2.830 0.302
H 3.814 4.117 1.144
H 2.531 4.383 2.358
H 2.180 4.622 0.612
H 0.422 2.640 2.538
H -0.430 2.756 -0.080
H 0.728 0.035 3.073
H -1.953 0.424 -1.888
H -2.847 -0.914 -1.170
H -0.276 -1.307 -2.754
H -1.878 -1.349 -3.465
H -2.523 -3.223 -1.964
H -1.167 -3.620 -3.014
H -0.717 -4.495 -0.844
H 0.414 -3.183 -1.161
H -0.818 -3.418 1.082

**Cc1ccc(CC(=O)O/N=C/S(C)(=O)=O)cc1, C11H13NO4S**

Frequencies (harmonic, cm-1): 7, 13, 14, 20, 50, 76, 87, 102, 137, 195, 201, 216, 249, 284, 319, 330, 363, 376, 413, 435, 450, 465, 491, 508, 539, 634, 651, 705, 721, 743, 789, 832, 843, 852, 872, 913, 930, 960, 967, 977, 979, 985, 999, 1013, 1042, 1065, 1110, 1135, 1179, 1204, 1222, 1244, 1252, 1292, 1317, 1331, 1353, 1360, 1384, 1419, 1446, 1452, 1457, 1481, 1497, 1502, 1555, 1626, 1658, 1665, 1853, 3040, 3069, 3081, 3107, 3129, 3142, 3150, 3170, 3172, 3174, 3186, 3188, 3194
Zero-point energy: 143.8 kcal/mol
Entropy at 298.15 K (vibrations below 60 cm^-1 counted as 60): 571.0 J/(mol K)
Rotational constants (GHz): 0.811, 0.167, 0.154

30
C11H13NO4S
C -2.901 -0.840 3.916
C -1.813 -0.145 3.147
C -0.521 -0.664 3.105
C 0.479 -0.038 2.369
C 0.210 1.129 1.662
C 1.282 1.804 0.837
C 1.026 1.555 -0.626
O 0.417 2.252 -1.375
O 1.583 0.337 -0.970
N 1.285 -0.022 -2.292
C 1.810 -1.144 -2.559
S 1.563 -1.812 -4.181
C 0.613 -0.584 -5.005
O 2.859 -1.895 -4.781
O 0.772 -2.992 -4.015
C -1.080 1.656 1.701
C -2.075 1.027 2.436
H -2.491 -1.402 4.753
H -3.625 -0.127 4.304
H -3.437 -1.542 3.276
H -0.292 -1.568 3.656
H 1.476 -0.458 2.350
H 1.262 2.882 0.983
H 2.263 1.421 1.108
H 2.404 -1.748 -1.881
H 0.443 -0.992 -5.999
H -0.323 -0.440 -4.477
H 1.185 0.337 -5.055
H -1.304 2.561 1.151
H -3.070 1.453 2.461

**CC(C)(COC(F)(F)F)c1cccc(C#N)c1, C12H12F3NO**

Frequencies (harmonic, cm-1): 14, 22, 37, 101, 118, 129, 144, 168, 214, 234, 240, 282, 323, 333, 342, 386, 410, 434, 441, 464, 485, 512, 539, 569, 623, 626, 642, 685, 705, 712, 814, 838, 897, 916, 921, 938, 948, 964, 1002, 1011, 1017, 1053, 1096, 1114, 1140, 1188, 1194, 1206, 1213, 1250, 1267, 1278, 1314, 1316, 1342, 1352, 1406, 1417, 1441, 1457, 1495, 1496, 1511, 1521, 1524, 1528, 1629, 1652, 2282, 3038, 3042, 3054, 3110, 3113, 3118, 3126, 3135, 3182, 3201, 3216, 3222
Zero-point energy: 139.3 kcal/mol
Entropy at 298.15 K (vibrations below 60 cm^-1 counted as 60): 525.7 J/(mol K)
Rotational constants (GHz): 0.677, 0.273, 0.250

29
C12H12F3NO
C -2.037 -0.008 -0.939
C -1.074 0.511 0.125
C -1.485 1.936 0.510
C -1.211 -0.349 1.377
O -0.843 -1.694 1.033
C -0.812 -2.553 2.057
F -0.493 -3.746 1.593
F -1.991 -2.646 2.685
F 0.087 -2.210 2.988
C 0.379 0.499 -0.339
C 1.388 0.961 0.513
C 2.721 0.965 0.125
C 3.084 0.509 -1.135
C 2.090 0.047 -1.993
C 2.439 -0.429 -3.301
N 2.718 -0.808 -4.359
C 0.749 0.039 -1.598
H -1.996 0.610 -1.835
H -1.820 -1.039 -1.212
H -3.056 0.031 -0.554
H -1.402 2.592 -0.356
H -2.520 1.953 0.853
H -0.856 2.342 1.301
H -2.244 -0.339 1.726
H -0.558 0.007 2.173
H 1.136 1.323 1.501
H 3.478 1.325 0.806
H 4.116 0.508 -1.452
H 0.013 -0.336 -2.292

**COCC(=O)SCOC(F)(F)F, C5H7F3O3S**

Frequencies (harmonic, cm-1): 19, 34, 43, 76, 115, 121, 152, 184, 215, 259, 326, 394, 438, 441, 462, 489, 586, 606, 611, 624, 678, 818, 888, 946, 955, 1019, 1073, 1102, 1171, 1187, 1194, 1234, 1258, 1280, 1306, 1309, 1367, 1385, 1468, 1481, 1488, 1505, 1511, 1768, 3013, 3035, 3078, 3079, 3102, 3150, 3156
Zero-point energy: 81.8 kcal/mol
Entropy at 298.15 K (vibrations below 60 cm^-1 counted as 60): 478.3 J/(mol K)
Rotational constants (GHz): 2.192, 0.339, 0.322

19
C5H7F3O3S
C 0.666 3.374 0.169
O -0.038 2.717 -0.872
C -1.124 1.977 -0.393
C -0.726 0.599 0.109
O -1.417 -0.066 0.831
S 0.854 0.057 -0.540
C 0.825 -1.580 0.165
O 0.085 -2.439 -0.714
C -0.065 -3.695 -0.266
F -0.727 -3.753 0.892
F 1.110 -4.305 -0.065
F -0.740 -4.377 -1.170
H 1.502 3.890 -0.292
H 0.020 4.099 0.669
H 1.047 2.662 0.905
H -1.658 2.488 0.413
H -1.812 1.821 -1.224
H 0.343 -1.543 1.140
H 1.853 -1.925 0.241

**O=C[C@@H](CCc1cn[nH]c1)n1cnc(S(=O)(=O)c2cccnc2)n1, C14H14N6O3S**

Frequencies (harmonic, cm-1): 23, 33, 45, 55, 62, 78, 82, 94, 106, 113, 138, 156, 187, 208, 230, 249, 298, 306, 321, 328, 351, 393, 404, 426, 444, 477, 500, 566, 598, 615, 625, 635, 642, 671, 676, 718, 736, 751, 763, 768, 808, 825, 832, 869, 874, 914, 951, 961, 966, 991, 1007, 1016, 1017, 1042, 1043, 1050, 1052, 1061, 1074, 1102, 1120, 1139, 1163, 1190, 1199, 1217, 1222, 1229, 1250, 1268, 1288, 1300, 1326, 1337, 1357, 1362, 1364, 1390, 1401, 1408, 1413, 1419, 1428, 1447, 1462, 1491, 1496, 1504, 1516, 1522, 1610, 1619, 1624, 1793, 2963, 3035, 3042, 3059, 3079, 3115, 3184, 3186, 3205, 3218, 3233, 3244, 3269, 3598
Zero-point energy: 179.6 kcal/mol
Entropy at 298.15 K (vibrations below 60 cm^-1 counted as 60): 630.7 J/(mol K)
Rotational constants (GHz): 0.316, 0.210, 0.159

38
C14H14N6O3S
O 1.427 -4.644 1.304
C 0.905 -3.974 0.455
C -0.005 -2.790 0.787
C 0.494 -2.003 1.996
C -0.592 -1.211 2.725
C -1.346 -0.229 1.882
C -2.729 -0.234 1.609
N -3.092 0.771 0.815
N -1.949 1.426 0.576
C -0.879 0.873 1.188
N -0.132 -1.966 -0.401
C -1.222 -1.603 -1.104
N -0.887 -0.791 -2.088
C 0.455 -0.701 -1.931
S 1.439 0.410 -2.889
O 0.825 0.534 -4.168
O 2.811 0.053 -2.731
C 1.155 1.894 -1.978
C 2.167 2.458 -1.217
C 1.849 3.576 -0.456
C 0.537 4.035 -0.461
N -0.445 3.481 -1.184
C -0.127 2.438 -1.951
N 0.965 -1.384 -0.919
H 1.030 -4.186 -0.619
H -0.999 -3.202 0.984
H 0.936 -2.725 2.682
H 1.296 -1.347 1.655
H -0.125 -0.703 3.570
H -1.311 -1.913 3.153
H -3.474 -0.925 1.969
H -1.952 2.250 -0.006
H 0.108 1.292 1.081
H -2.218 -1.928 -0.857
H 3.157 2.025 -1.229
H 2.595 4.071 0.148
H 0.252 4.881 0.149
H -0.920 1.992 -2.538